**Bond lengths and angles of CC(=O)NCS(=O)(=O)NCc1ccccc1 (computed, isolated molecules, atoms numbered as in the SMILES, hydrogens last)**

{"bond": "C1-C2", "length_angstrom": 1.506}
{"bond": "C2=O3", "length_angstrom": 1.219}
{"bond": "C2-N4", "length_angstrom": 1.365}
{"bond": "N4-C5", "length_angstrom": 1.431}
{"bond": "C5-S6", "length_angstrom": 1.796}
{"bond": "S6=O7", "length_angstrom": 1.429}
{"bond": "S6=O8", "length_angstrom": 1.426}
{"bond": "S6-N9", "length_angstrom": 1.620}
{"bond": "N9-C10", "length_angstrom": 1.472}
{"bond": "C10-C11", "length_angstrom": 1.502}
{"bond": "C11:C12", "length_angstrom": 1.393}
{"bond": "C12:C13", "length_angstrom": 1.392}
{"bond": "C13:C14", "length_angstrom": 1.390}
{"bond": "C14:C15", "length_angstrom": 1.392}
{"bond": "C15:C16", "length_angstrom": 1.389}
{"bond": "C16:C11", "length_angstrom": 1.394}
{"bond": "C1-H17", "length_angstrom": 1.087}
{"bond": "C1-H18", "length_angstrom": 1.089}
{"bond": "C1-H19", "length_angstrom": 1.086}
{"bond": "N4-H20", "length_angstrom": 1.005}
{"bond": "C5-H21", "length_angstrom": 1.088}
{"bond": "C5-H22", "length_angstrom": 1.087}
{"bond": "N9-H23", "length_angstrom": 1.010}
{"bond": "C10-H24", "length_angstrom": 1.088}
{"bond": "C10-H25", "length_angstrom": 1.091}
{"bond": "C12-H26", "length_angstrom": 1.083}
{"bond": "C13-H27", "length_angstrom": 1.081}
{"bond": "C14-H28", "length_angstrom": 1.081}
{"bond": "C15-H29", "length_angstrom": 1.081}
{"bond": "C16-H30", "length_angstrom": 1.082}

{"angle": "C1-C2-O3", "value_degrees": 122.6}
{"angle": "C1-C2-N4", "value_degrees": 115.3}
{"angle": "O3-C2-N4", "value_degrees": 122.1}
{"angle": "C2-N4-C5", "value_degrees": 121.5}
{"angle": "N4-C5-S6", "value_degrees": 111.7}
{"angle": "C5-S6-O7", "value_degrees": 106.1}
{"angle": "C5-S6-O8", "value_degrees": 106.0}
{"angle": "C5-S6-N9", "value_degrees": 107.1}
{"angle": "O7-S6-O8", "value_degrees": 122.3}
{"angle": "O7-S6-N9", "value_degrees": 106.7}
{"angle": "O8-S6-N9", "value_degrees": 107.8}
{"angle": "S6-N9-C10", "value_degrees": 119.8}
{"angle": "N9-C10-C11", "value_degrees": 108.7}
{"angle": "C10-C11-C12", "value_degrees": 119.9}